Tautomers, computed (gas phase, 298.15 K, ±0.018 eV)

{"tautomer_a": "CC#CC1=C(O)OCC1", "tautomer_b": "CC#CC1CCOC1=O", "delta_h_a_to_b_ev": -0.725, "delta_g_a_to_b_ev": -0.712, "b_at_equilibrium": ">99"}